Distorted molecules: computed positions (Å), relaxed positions (Å), forces (kJ/mol/Å, ±0.9) and work on the way back, half of force times distance (kJ/mol); atoms in the order of the SMILES, hydrogens last

CC(=O)[C@@H]1C=C1Cl

atom x y z x0 y0 z0 Fx Fy Fz work
C1 1.282 -0.633 -0.207 1.415 -0.655 -0.142 394.3 -255.9 342.0 40.2
C2 0.213 -0.856 0.781 0.205 -0.833 0.739 -235.0 178.8 -3.4 3.1
O3 0.167 -1.639 1.706 0.174 -1.647 1.637 36.4 31.7 -67.7 2.3
C4 -0.983 0.142 0.500 -0.984 0.038 0.480 80.1 -228.9 -39.0 12.3
C5 -1.279 0.511 -0.971 -1.303 0.510 -0.946 92.4 178.4 66.8 -0.4
C6 -0.741 1.441 -0.175 -0.819 1.386 -0.138 -223.4 -437.0 -141.4 18.1
Cl7 -0.309 2.901 0.260 -0.317 2.959 0.174 94.2 305.4 51.5 6.3
H8 1.751 0.310 -0.102 1.778 0.371 -0.085 -13.7 137.4 -2.0 4.0
H9 2.177 -1.301 0.201 2.192 -1.341 0.180 -170.2 74.7 -140.4 -1.3
H10 1.019 -0.802 -1.187 1.160 -0.845 -1.185 -48.1 -51.9 -197.1 -2.5
H11 -1.813 -0.141 1.127 -1.797 -0.142 1.177 -37.2 59.6 38.1 0.6
H12 -1.672 0.249 -1.968 -1.704 0.201 -1.891 30.2 7.8 92.7 2.9

Sum of the work: 85.6 kJ/mol. Energy above the relaxed shape: 87.5 kJ/mol

S/C=C/CS

atom x y z x0 y0 z0 Fx Fy Fz work
S1 -2.489 0.017 1.617 -2.350 0.008 1.643 338.9 -51.0 123.0 25.4
C2 -1.226 0.418 0.351 -1.193 0.312 0.363 -4.9 -144.9 185.7 8.7
C3 0.084 0.163 0.414 0.129 0.138 0.410 181.4 -46.5 24.4 4.6
C4 1.017 0.430 -0.839 1.012 0.418 -0.757 130.2 -132.5 467.3 19.6
S5 1.943 -1.081 -1.306 1.881 -1.071 -1.348 -50.3 70.7 -21.9 2.4
H6 -1.406 -0.445 2.647 -1.465 -0.411 2.554 -232.5 92.9 -203.7 17.9
H7 -1.640 0.605 -0.586 -1.668 0.681 -0.538 -82.0 75.5 -125.0 1.0
H8 0.602 -0.295 1.348 0.604 -0.245 1.305 -96.2 95.2 -162.0 5.8
H9 0.493 0.998 -1.492 0.454 0.867 -1.575 -153.4 95.7 -270.7 8.0
H10 1.819 1.103 -0.484 1.818 1.101 -0.486 -19.0 -32.9 -9.6 0.1
H11 0.861 -1.812 -1.552 0.780 -1.797 -1.571 -12.2 -22.4 -7.6 0.4

Sum of the work: 93.8 kJ/mol. Energy above the relaxed shape: 106.1 kJ/mol

ClC/C=C/[C@@H]1C[C@@H]1c1ccncc1

atom x y z x0 y0 z0 Fx Fy Fz work
Cl1 4.303 1.155 0.992 4.251 1.063 0.847 -104.2 -2.7 -117.1 11.3
C2 3.215 1.369 -0.613 3.261 1.395 -0.619 -60.0 325.8 427.3 1.6
C3 2.528 0.271 -1.040 2.495 0.188 -1.019 -320.0 -438.3 -165.7 21.7
C4 1.162 0.231 -1.032 1.161 0.139 -1.001 26.6 -122.4 66.4 6.6
C5 0.408 -1.033 -1.405 0.378 -1.042 -1.391 64.7 177.5 131.8 -0.8
C6 -0.950 -0.877 -1.950 -0.985 -0.857 -2.018 -167.7 215.1 -386.2 18.2
C7 -0.851 -1.378 -0.580 -0.886 -1.394 -0.625 -52.5 188.5 -11.0 -0.3
C8 -1.382 -0.559 0.598 -1.314 -0.577 0.543 542.6 -337.4 -217.2 27.5
C9 -2.465 0.153 0.607 -2.479 0.183 0.520 -602.4 73.6 -574.6 30.3
C10 -2.866 0.833 1.666 -2.838 0.911 1.648 -263.3 341.0 90.9 8.8
N11 -2.119 0.892 2.735 -2.123 0.938 2.774 -242.2 248.8 165.6 9.4
C12 -0.990 0.351 2.701 -1.003 0.208 2.789 477.1 -345.4 156.4 28.5
C13 -0.515 -0.478 1.638 -0.563 -0.557 1.717 -108.8 118.7 246.3 7.7
H14 2.550 2.258 -0.425 2.604 2.223 -0.371 65.8 -98.1 24.1 4.1
H15 3.909 1.660 -1.247 3.970 1.707 -1.380 338.0 133.3 -269.7 31.4
H16 3.036 -0.619 -1.531 3.071 -0.679 -1.323 -36.5 120.8 86.8 4.8
H17 0.559 1.037 -0.558 0.605 1.011 -0.671 58.1 -48.0 -51.2 4.9
H18 1.032 -1.852 -1.692 0.960 -1.883 -1.741 8.7 -34.8 -19.2 0.7
H19 -1.239 -1.433 -2.956 -1.274 -1.526 -2.814 34.5 75.2 253.2 13.9
H20 -1.271 0.238 -2.026 -1.324 0.163 -2.130 52.1 -195.1 3.3 5.8
H21 -1.054 -2.374 -0.560 -1.057 -2.457 -0.511 -25.2 -266.6 58.4 12.5
H22 -3.180 0.129 -0.384 -3.102 0.207 -0.363 176.4 14.0 243.2 10.0
H23 -3.735 1.583 1.664 -3.743 1.505 1.647 93.9 -164.9 -11.8 6.2
H24 -0.410 0.350 3.669 -0.427 0.242 3.705 -36.9 25.6 -113.5 -3.1
H25 0.319 -1.120 1.771 0.361 -1.114 1.788 81.5 -4.5 -16.7 1.6

Sum of the work: 263.0 kJ/mol. Energy above the relaxed shape: 262.9 kJ/mol